## Reaction enthalpies from bond strengths (computed, isolated molecules, 298.15 K, bond dissociation enthalpies in kcal/mol, from a machine-learned potential, ±0.5 kcal/mol)

CC(=O)ON=CC1CO1 + Br (hydrogen bromide) -> CC(=O)Br + ON=CC1CO1; broken C-O in CC(=O)ON=CC1CO1 73.1, Br-H in Br (hydrogen bromide) 87.2; formed C-Br in CC(=O)Br 69.3, O-H in ON=CC1CO1 85.0; ΔH 160.3 - 154.3 = 6.0 kcal/mol